Computed conformers (gas phase, atoms numbered as in the SMILES, hydrogens last, ±0.1 kcal/mol)

O=C[C@@H]1CO[C@@H](O)C1

conformer: shape | relative energy (kcal/mol)
1: O1-C2-C3-C4 122°; O5-C6-O7-H14 -61° | 0.00
2: O1-C2-C3-C4 -1°; O5-C6-O7-H14 -57° | 0.60
3: O1-C2-C3-C4 -12°; O5-C6-O7-H14 -58° | 0.62
4: O1-C2-C3-C4 117°; O5-C6-O7-H14 65° | 3.15
5: O1-C2-C3-C4 102°; O5-C6-O7-H14 47° | 3.96

O=C[C@@H]1CO[C@@H](S)C1

1: O1-C2-C3-C4 120°; O5-C6-S7-H14 -63° | 0.00
2: O1-C2-C3-C4 -10°; O5-C6-S7-H14 -58° | 0.94
3: O1-C2-C3-C4 124°; O5-C6-S7-H14 88° | 1.95
4: O1-C2-C3-C4 -2°; O5-C6-S7-H14 173° | 2.86
5: O1-C2-C3-C4 -2°; O5-C6-S7-H14 -71° | 2.90

O=C[C@@H]1CO[C@@H](c2ccccc2)C1

1: O1-C2-C3-C4 116°; O5-C6-C7-C8 24° | 0.00
2: O1-C2-C3-C4 -127°; O5-C6-C7-C8 172° | 0.16
3: O1-C2-C3-C4 -1°; O5-C6-C7-C8 174° | 0.64
4: O1-C2-C3-C4 116°; O5-C6-C7-C8 3° | 1.04
5: O1-C2-C3-C4 -137°; O5-C6-C7-C8 -163° | 1.28

O=C[C@@H]1CO[C@H](c2ccccc2)C1

1: O1-C2-C3-C4 -126°; O5-C6-C7-C8 -33° | 0.00
2: O1-C2-C3-C4 -127°; O5-C6-C7-C8 -24° | 0.03
3: O1-C2-C3-C4 -15°; O5-C6-C7-C8 153° | 0.38
4: O1-C2-C3-C4 -31°; O5-C6-C7-C8 171° | 0.67